# Calculated bonds broken and formed (gas phase, 298.15 K, bond dissociation enthalpies in kcal/mol, machine-learned potential, ±0.5 kcal/mol)

NC(=O)N1CC(Cl)CC1=O + chlorine, ClCl -> O=C1CC(Cl)CN1Cl + NC(=O)Cl
Broken: N-C in NC(=O)N1CC(Cl)CC1=O 103.7, Cl-Cl in chlorine, ClCl 57.8
Formed: N-Cl in O=C1CC(Cl)CN1Cl 63.3, C-Cl in NC(=O)Cl 84.4
ΔH = 161.5 - 147.7 = 13.8 kcal/mol